Isomers (computed, gas phase, 298.15 K):

C10H19NO3S (±0.011 eV)

{"isomer": "NS(=O)(=O)[C@H]1C[C@H]2CCCC[C@H]2CCO1", "delta_h_relative_to_the_lowest_isomer_listed_ev": 0.183}
{"isomer": "NS(=O)(=O)[C@H]1C[C@@H]2CCCC[C@H]2CCO1", "delta_h_relative_to_the_lowest_isomer_listed_ev": 0.094}
{"isomer": "NS(=O)(=O)[C@H]1C[C@@H]2CCCC[C@@H]2CCO1", "delta_h_relative_to_the_lowest_isomer_listed_ev": 0.083}
{"isomer": "NS(=O)(=O)[C@H]1C[C@H]2CCCC[C@@H]2CCO1", "delta_h_relative_to_the_lowest_isomer_listed_ev": 0.000}

C7H8FNO (±0.02 eV)

{"isomer": "C#CC/C=N/C(=O)CCF", "delta_h_relative_to_the_lowest_isomer_listed_ev": 1.417}
{"isomer": "CC#C[C@](O)(C#N)CCF", "delta_h_relative_to_the_lowest_isomer_listed_ev": 1.395}
{"isomer": "C=C[C@H](CC#N)O/C=C\\F", "delta_h_relative_to_the_lowest_isomer_listed_ev": 1.267}
{"isomer": "C=CO[C@H](/C=C\\F)CC#N", "delta_h_relative_to_the_lowest_isomer_listed_ev": 1.049}
{"isomer": "N#CC/C=C/[C@H](C=O)CF", "delta_h_relative_to_the_lowest_isomer_listed_ev": 0.411}
{"isomer": "N#CC[C@H](C=O)/C=C/CF", "delta_h_relative_to_the_lowest_isomer_listed_ev": 0.379}
{"isomer": "N#CC/C=C/C(=O)CCF", "delta_h_relative_to_the_lowest_isomer_listed_ev": 0.073}
{"isomer": "NC(=O)/C=C/C=C/C=C/F", "delta_h_relative_to_the_lowest_isomer_listed_ev": 0.000}

C8H14FOP (±0.02 eV)

{"isomer": "C=C[C@H](OC/C=C/F)P(C)C", "delta_h_relative_to_the_lowest_isomer_listed_ev": 0.287}
{"isomer": "C=C(CO/C=C/CF)P(C)C", "delta_h_relative_to_the_lowest_isomer_listed_ev": 0.121}
{"isomer": "C=CO[C@H](/C=C/CF)P(C)C", "delta_h_relative_to_the_lowest_isomer_listed_ev": 0.117}
{"isomer": "C=CO[C@H](/C=C/P(C)C)CF", "delta_h_relative_to_the_lowest_isomer_listed_ev": 0.043}
{"isomer": "C=C(CF)CO/C=C/P(C)C", "delta_h_relative_to_the_lowest_isomer_listed_ev": 0.000}

C10H11NO3 (±0.01 eV)

{"isomer": "CC#C[C@H]1C(=O)NC(=O)[C@H]1CC(C)=O", "delta_h_relative_to_the_lowest_isomer_listed_ev": 0.017}
{"isomer": "CC#C[C@H]1C(=O)NC(=O)[C@@H]1CC(C)=O", "delta_h_relative_to_the_lowest_isomer_listed_ev": 0.000}

C8H12O4 (±0.01 eV)

{"isomer": "C=C[C@H](OC/C=C\\OC)C(=O)O", "delta_h_relative_to_the_lowest_isomer_listed_ev": 0.002}
{"isomer": "C=C[C@H](OC/C=C/OC)C(=O)O", "delta_h_relative_to_the_lowest_isomer_listed_ev": 0.000}

C10H11NO2 (±0.01 eV)

{"isomer": "Nc1ccc([C@H](O)/C=C\\C=O)cc1", "delta_h_relative_to_the_lowest_isomer_listed_ev": 0.137}
{"isomer": "Nc1ccc([C@H](O)/C=C/C=O)cc1", "delta_h_relative_to_the_lowest_isomer_listed_ev": 0.000}